Calculated positions (bohr), displacements from the relaxed shape (bohr), forces (hartree/bohr, ±0.00018) and work on the way back, half of force times distance (hartree), distorted molecules. Atoms in the order of the SMILES, hydrogens last

## C[S@](=O)[C@@H](Cl)Cc1ccco1

Positions:
C1 -5.642 -0.554 -2.289
S2 -2.484 0.596 -1.895
O3 -1.465 1.132 -4.442
C4 -1.036 -2.356 -0.811
Cl5 -1.753 -4.985 -2.772
C6 1.818 -1.959 -0.756
C7 2.548 0.120 0.976
C8 3.595 2.431 0.608
C9 3.828 3.733 3.086
C10 2.805 1.893 4.705
O11 2.045 -0.240 3.482
H12 -6.307 -1.334 -0.504
H13 -5.659 -1.970 -3.775
H14 -6.777 1.073 -2.819
H15 -1.796 -2.732 1.064
H16 2.702 -3.731 -0.190
H17 2.444 -1.500 -2.662
H18 4.146 3.210 -1.187
H19 4.507 5.425 3.502
H20 2.542 1.898 6.717

Displacements:
C1 0.000 0.000 0.000
S2 0.000 0.000 0.000
O3 0.000 0.000 0.000
C4 0.000 0.000 0.000
Cl5 0.000 0.000 0.000
C6 0.000 0.000 0.000
C7 0.000 0.000 0.000
C8 0.000 0.000 0.000
C9 0.060 0.146 0.037
C10 0.000 0.000 0.000
O11 0.000 0.000 0.000
H12 0.000 0.000 0.000
H13 0.000 0.000 0.000
H14 0.000 0.000 0.000
H15 0.000 0.000 0.000
H16 0.000 0.000 0.000
H17 0.000 0.000 0.000
H18 0.000 0.000 0.000
H19 0.000 0.000 0.000
H20 0.000 0.000 0.000

Forces:
C1 0.0003 -0.0001 -0.0001
S2 0.0000 0.0003 -0.0004
O3 -0.0001 -0.0003 0.0004
C4 -0.0001 0.0001 -0.0002
Cl5 0.0002 -0.0001 0.0001
C6 -0.0001 0.0000 -0.0001
C7 0.0039 0.0087 0.0015
C8 0.0067 0.0203 0.0161
C9 -0.0568 -0.1380 -0.0236
C10 0.0161 0.0328 -0.0130
O11 0.0041 0.0104 0.0030
H12 -0.0002 0.0000 0.0000
H13 -0.0001 0.0001 0.0001
H14 0.0000 0.0000 0.0001
H15 -0.0001 -0.0001 0.0000
H16 0.0001 0.0001 0.0000
H17 0.0001 0.0001 -0.0002
H18 -0.0005 -0.0014 -0.0017
H19 0.0276 0.0688 0.0170
H20 -0.0010 -0.0019 0.0010

Work:
C1 0.0000
S2 0.0000
O3 0.0000
C4 0.0000
Cl5 0.0000
C6 0.0000
C7 0.0000
C8 0.0000
C9 0.0122
C10 0.0000
O11 0.0000
H12 0.0000
H13 0.0000
H14 0.0000
H15 0.0000
H16 0.0000
H17 0.0000
H18 0.0000
H19 0.0000
H20 0.0000

Sum of the work: 0.0122 hartree. Energy above the relaxed shape: 0.0118 hartree

## C#C/N=C\C=C\Oc1ccccc1

Positions:
C1 1.065 6.800 3.278
C2 0.590 6.749 1.032
N3 -0.087 7.636 -1.278
C4 -0.429 5.223 -2.791
C5 -0.303 2.681 -2.314
C6 -1.016 0.957 -4.179
O7 -0.907 -1.658 -3.657
C8 -0.399 -2.606 -1.361
C9 2.008 -3.490 -0.434
C10 2.961 -4.450 1.391
C11 0.739 -4.859 3.219
C12 -1.616 -4.199 2.746
C13 -2.515 -2.873 0.362
H14 1.560 6.157 5.529
H15 -1.078 5.753 -4.790
H16 0.237 2.266 -0.263
H17 -1.332 1.483 -5.635
H18 3.419 -3.424 -2.338
H19 4.696 -5.318 2.143
H20 1.221 -5.540 4.951
H21 -3.284 -4.163 4.360
H22 -3.868 -2.121 -0.262

Displacements:
C1 0.099 0.437 -0.202
C2 0.163 0.126 -0.244
N3 0.075 0.509 -0.136
C4 0.153 -0.050 -0.124
C5 0.180 0.068 -0.239
C6 -0.023 0.020 -0.270
O7 0.079 -0.054 0.071
C8 -0.001 0.017 0.016
C9 -0.057 -0.115 0.475
C10 0.327 0.038 -0.011
C11 -0.015 -0.034 0.013
C12 0.092 -0.147 0.044
C13 -0.215 0.066 -0.035
H14 0.127 0.010 0.111
H15 -0.023 -0.042 -0.195
H16 0.238 0.226 -0.089
H17 0.144 -0.038 0.173
H18 -0.071 -0.329 0.006
H19 0.150 -0.226 0.355
H20 0.019 0.158 -0.045
H21 -0.112 0.154 0.261
H22 0.329 0.206 -0.223

Forces:
C1 0.0230 -0.0358 0.0979
C2 -0.0048 0.0356 -0.0001
N3 -0.0040 -0.1351 -0.0447
C4 -0.0172 0.1447 -0.0320
C5 0.0014 -0.0407 0.0372
C6 0.1077 -0.1178 0.4005
O7 0.0037 0.0347 -0.0562
C8 -0.0552 -0.0187 0.1040
C9 0.0052 0.1066 -0.3231
C10 -0.0146 -0.1100 0.2412
C11 0.0629 0.0097 -0.0323
C12 -0.1272 0.0554 -0.0004
C13 0.3062 -0.1244 0.0704
H14 -0.0182 0.0252 -0.0855
H15 0.0114 -0.0047 0.0300
H16 -0.0079 -0.0091 -0.0338
H17 -0.0783 0.0972 -0.3358
H18 -0.0291 0.0073 0.0447
H19 -0.0040 0.0148 -0.0245
H20 0.0074 -0.0217 0.0485
H21 0.0508 -0.0115 -0.0397
H22 -0.2192 0.0985 -0.0665

Work:
C1 0.0166
C2 -0.0019
N3 0.0315
C4 0.0029
C5 0.0057
C6 0.0565
O7 0.0028
C8 -0.0007
C9 0.0830
C10 0.0058
C11 0.0008
C12 0.0099
C13 0.0383
H14 0.0058
H15 0.0030
H16 0.0005
H17 0.0365
H18 0.0000
H19 0.0063
H20 0.0027
H21 0.0089
H22 0.0185

Sum of the work: 0.3335 hartree. Energy above the relaxed shape: 0.3283 hartree

## C=C[C@H](Br)S/C=C\c1ccc(Cl)cc1

Positions:
C1 1.323 5.745 -7.053
C2 1.225 5.538 -4.886
C3 -0.678 4.788 -3.173
Br4 -2.354 7.787 -1.251
S5 0.484 2.799 -0.989
C6 -2.256 1.865 0.674
C7 -2.813 -0.337 1.920
C8 -1.035 -2.343 2.459
C9 -2.063 -4.771 3.162
C10 -0.236 -6.655 3.816
C11 2.173 -6.502 3.919
Cl12 4.471 -8.865 4.305
C13 3.467 -3.784 3.036
C14 1.466 -2.096 2.222
H15 2.736 6.464 -8.477
H16 -0.329 4.698 -8.083
H17 2.804 6.867 -3.631
H18 -2.273 4.106 -4.246
H19 -3.796 2.917 0.294
H20 -4.564 -0.811 2.693
H21 -3.921 -5.082 3.413
H22 -1.227 -8.448 4.433
H23 5.122 -3.762 3.162
H24 2.447 0.178 2.048

Displacements:
C1 0.052 0.009 0.167
C2 -0.114 -0.362 -0.176
C3 0.082 -0.193 -0.090
Br4 -0.080 -0.114 0.067
S5 0.041 0.144 -0.061
C6 0.125 0.166 0.181
C7 -0.047 0.060 0.051
C8 -0.051 0.057 -0.077
C9 -0.111 0.006 -0.019
C10 0.140 0.122 0.016
C11 -0.049 -0.104 0.118
Cl12 0.259 0.013 -0.257
C13 0.227 0.269 -0.182
C14 -0.174 -0.026 -0.372
H15 -0.088 0.057 -0.116
H16 0.011 -0.235 0.103
H17 -0.141 0.150 0.110
H18 0.027 -0.093 -0.057
H19 0.137 -0.083 0.088
H20 0.117 -0.139 0.153
H21 0.055 -0.018 0.233
H22 -0.089 0.161 0.155
H23 -0.141 0.021 -0.107
H24 -0.016 0.420 -0.163

Forces:
C1 -0.0246 -0.0171 -0.3679
C2 0.0888 0.0807 0.3440
C3 -0.0660 0.0111 0.0008
Br4 0.0080 -0.0030 -0.0154
S5 0.0170 -0.0433 0.0392
C6 0.0209 -0.0566 0.0077
C7 0.0535 0.0186 -0.0173
C8 -0.0740 -0.0516 0.0055
C9 0.1171 0.0444 -0.0064
C10 -0.1411 -0.0522 0.0155
C11 0.1533 0.0977 -0.0426
Cl12 -0.0196 0.0045 0.0061
C13 -0.3672 -0.0786 -0.0066
C14 0.1669 0.0675 0.0280
H15 -0.0141 -0.0042 0.0309
H16 0.0265 0.0210 0.0080
H17 -0.0330 -0.0430 -0.0316
H18 -0.0099 -0.0066 0.0028
H19 -0.0460 0.0452 -0.0109
H20 -0.0337 0.0103 0.0038
H21 -0.0607 -0.0106 0.0052
H22 0.0192 0.0152 -0.0087
H23 0.2545 0.0207 0.0117
H24 -0.0359 -0.0701 -0.0018

Work:
C1 0.0314
C2 0.0499
C3 0.0038
Br4 0.0007
S5 0.0040
C6 0.0027
C7 0.0011
C8 -0.0002
C9 0.0063
C10 0.0129
C11 0.0113
Cl12 0.0033
C13 0.0516
C14 0.0206
H15 0.0013
H16 0.0019
H17 0.0026
H18 -0.0001
H19 0.0055
H20 0.0024
H21 0.0010
H22 0.0003
H23 0.0184
H24 0.0143

Sum of the work: 0.2471 hartree. Energy above the relaxed shape: 0.2504 hartree

## O=C(O)NC(F)F

Positions:
O1 2.465 -0.749 -2.245
C2 0.890 -1.551 -0.958
O3 0.193 -4.041 -0.689
N4 -0.600 -0.143 0.564
C5 -0.633 2.632 0.577
F6 -0.022 3.234 3.035
F7 -2.904 3.626 0.194
H8 1.318 -4.815 -1.906
H9 -1.949 -1.043 1.860
H10 0.962 3.209 -0.796

Displacements:
O1 0.081 0.018 0.101
C2 0.076 0.021 -0.047
O3 -0.065 -0.004 -0.067
N4 0.056 0.010 -0.097
C5 -0.145 0.138 -0.113
F6 -0.114 -0.092 -0.004
F7 -0.148 0.090 0.066
H8 -0.036 0.119 -0.140
H9 -0.024 -0.027 0.081
H10 0.033 0.085 -0.147

Forces:
O1 0.0623 0.0200 -0.0551
C2 -0.0691 -0.0279 0.0552
O3 0.0195 0.0120 -0.0157
N4 -0.0675 0.0152 0.0438
C5 0.0512 -0.0439 0.0098
F6 -0.0007 0.0114 -0.0135
F7 0.0013 -0.0028 -0.0095
H8 -0.0039 -0.0096 0.0045
H9 0.0408 0.0238 -0.0413
H10 -0.0339 0.0019 0.0217

Work:
O1 0.0001
C2 0.0042
O3 0.0001
N4 0.0039
C5 0.0073
F6 0.0005
F7 0.0005
H8 0.0008
H9 0.0025
H10 0.0021

Sum of the work: 0.0220 hartree. Energy above the relaxed shape: 0.0227 hartree

## CN(C)[C@H]1O[C@H]1c1ccco1

Positions:
C1 3.720 0.078 -1.324
N2 1.288 -1.104 -2.146
C3 1.604 -2.711 -4.201
C4 -0.442 1.019 -2.699
O5 -2.964 0.282 -2.671
C6 -2.061 2.029 -0.784
C7 -2.048 1.123 1.900
C8 -1.598 -1.060 3.040
C9 -1.900 -0.572 5.656
C10 -2.528 1.914 5.903
O11 -2.634 3.069 3.563
H12 3.404 1.281 0.310
H13 5.006 -1.570 -0.765
H14 4.671 1.208 -2.812
H15 2.388 -1.777 -5.896
H16 2.857 -4.371 -3.691
H17 -0.262 -3.435 -4.769
H18 0.056 2.068 -4.379
H19 -2.701 3.920 -0.935
H20 -1.222 -2.842 2.170
H21 -1.793 -1.938 7.240
H22 -2.889 3.128 7.423

Displacements:
C1 0.013 0.036 -0.003
N2 -0.015 -0.071 -0.040
C3 -0.002 0.030 0.038
C4 -0.028 0.090 0.037
O5 0.045 -0.009 -0.022
C6 -0.007 0.002 0.003
C7 -0.010 -0.067 0.045
C8 0.055 -0.014 -0.011
C9 0.059 -0.025 -0.035
C10 -0.029 -0.036 0.012
O11 -0.068 0.023 -0.007
H12 -0.013 0.034 -0.010
H13 0.020 -0.088 0.036
H14 0.065 0.048 0.012
H15 -0.045 0.017 -0.002
H16 0.017 -0.078 0.004
H17 -0.034 0.072 -0.009
H18 -0.036 -0.030 -0.015
H19 -0.016 -0.039 0.098
H20 -0.013 -0.038 0.030
H21 0.009 -0.070 0.011
H22 -0.018 -0.049 -0.039

Forces:
C1 0.0075 -0.0364 -0.0002
N2 0.0069 0.0677 0.0428
C3 0.0032 -0.0378 -0.0327
C4 0.0307 -0.0485 -0.0178
O5 -0.0185 0.0056 0.0020
C6 -0.0037 -0.0187 0.0321
C7 -0.0060 0.0483 -0.0402
C8 -0.0002 -0.0186 0.0120
C9 -0.0070 -0.0028 0.0341
C10 0.0059 -0.0083 -0.0246
O11 0.0084 -0.0329 0.0077
H12 -0.0015 -0.0016 0.0012
H13 -0.0144 0.0268 -0.0070
H14 -0.0049 -0.0060 0.0025
H15 0.0037 -0.0011 0.0013
H16 -0.0144 0.0199 -0.0058
H17 0.0066 -0.0017 0.0024
H18 0.0046 0.0094 -0.0029
H19 -0.0072 0.0152 -0.0046
H20 0.0033 -0.0014 -0.0043
H21 0.0011 0.0134 -0.0160
H22 -0.0042 0.0097 0.0180

Work:
C1 0.0006
N2 0.0033
C3 0.0012
C4 0.0029
O5 0.0005
C6 0.0000
C7 0.0025
C8 -0.0001
C9 0.0008
C10 0.0001
O11 0.0007
H12 0.0000
H13 0.0014
H14 0.0003
H15 0.0001
H16 0.0009
H17 0.0002
H18 0.0002
H19 0.0005
H20 0.0001
H21 0.0006
H22 0.0006

Sum of the work: 0.0172 hartree. Energy above the relaxed shape: 0.0173 hartree

## COCCCCC(=O)N=[N+]=[N-]

Positions:
C1 3.584 0.659 -2.782
O2 2.235 -0.196 -0.266
C3 2.084 1.909 1.692
C4 0.411 0.910 3.741
C5 -2.292 -0.051 3.470
C6 -2.297 -2.214 1.192
C7 -1.964 -1.096 -1.417
O8 -2.596 1.004 -2.018
N9 -1.942 -2.903 -3.087
N10 -1.182 -1.853 -5.239
N11 -1.536 -1.529 -7.176
H12 2.204 2.239 -3.433
H13 3.766 -0.781 -3.945
H14 4.884 1.759 -2.251
H15 0.526 3.533 0.497
H16 3.521 2.669 1.818
H17 2.003 -0.623 4.341
H18 0.382 2.637 5.065
H19 -3.262 -0.689 4.843
H20 -3.384 1.755 2.709
H21 -4.208 -2.798 1.368
H22 -0.913 -3.501 1.085

Displacements:
C1 0.125 -0.292 -0.230
O2 -0.240 -0.177 0.007
C3 0.182 -0.029 0.231
C4 -0.146 0.119 0.031
C5 -0.141 0.016 0.272
C6 0.110 -0.111 0.016
C7 0.356 -0.021 0.050
O8 0.226 -0.058 0.065
N9 -0.241 0.105 0.164
N10 0.498 0.333 0.220
N11 0.068 0.069 0.324
H12 0.129 0.067 0.055
H13 -0.132 -0.131 -0.182
H14 -0.301 -0.277 -0.037
H15 -0.176 0.180 -0.043
H16 -0.135 -0.194 -0.236
H17 0.319 0.177 -0.049
H18 -0.145 0.442 -0.154
H19 -0.323 0.111 -0.111
H20 -0.083 0.202 0.057
H21 0.028 0.255 0.024
H22 0.049 0.054 -0.269

Forces:
C1 -0.1804 0.0384 0.0704
O2 0.0417 0.0214 -0.0136
C3 -0.3573 -0.1101 -0.1529
C4 0.0702 -0.0032 0.0667
C5 0.0783 0.0613 -0.1883
C6 -0.0403 0.1023 0.0235
C7 -0.0614 0.0370 0.0750
O8 0.0095 0.0527 -0.0013
N9 0.0671 -0.0568 -0.0660
N10 -0.0400 -0.0654 0.1805
N11 0.0000 0.0448 -0.1980
H12 0.0117 -0.0339 -0.0054
H13 0.0153 -0.0671 -0.0485
H14 0.1256 0.0650 0.0366
H15 0.0485 -0.0364 0.0294
H16 0.2594 0.1275 0.0461
H17 -0.0488 0.0223 0.0129
H18 0.0050 -0.0314 -0.0046
H19 -0.0520 -0.0462 0.1114
H20 0.0164 -0.0408 0.0084
H21 -0.0135 -0.0241 -0.0087
H22 0.0449 -0.0575 0.0265

Work:
C1 0.0250
O2 0.0069
C3 0.0486
C4 0.0043
C5 0.0306
C6 0.0077
C7 0.0094
O8 0.0005
N9 0.0165
N10 0.0010
N11 0.0305
H12 0.0005
H13 -0.0078
H14 0.0286
H15 0.0082
H16 0.0353
H17 0.0061
H18 0.0069
H19 0.0003
H20 0.0046
H21 0.0034
H22 0.0040

Sum of the work: 0.2712 hartree. Energy above the relaxed shape: 0.2746 hartree